Computed positions (Å), relaxed positions (Å), forces (eV/Å, ±0.009) and work on the way back, half of force times distance (eV), distorted molecules. Atoms in the order of the SMILES, hydrogens last

# N#Cc1ccc(CC(=O)/N=C\C(N)=O)cc1

25
positions, relaxed positions, forces, work
N 2.722 -4.240 -0.309 2.691 -4.240 -0.311 -1.804 1.800 -0.083 0.028
C 1.878 -3.411 -0.313 1.862 -3.430 -0.302 2.598 -2.632 0.219 0.005
C 0.867 -2.443 -0.257 0.833 -2.430 -0.282 -0.465 1.468 -1.504 0.036
C 0.693 -1.550 -1.337 0.688 -1.559 -1.360 1.770 -0.232 -2.476 0.025
C -0.305 -0.604 -1.380 -0.311 -0.596 -1.332 -0.755 -0.675 2.826 0.067
C -1.150 -0.484 -0.231 -1.161 -0.487 -0.233 0.547 -0.027 -0.026 -0.003
C -2.154 0.637 -0.127 -2.174 0.627 -0.152 -1.101 0.104 -1.624 0.031
C -1.540 1.830 0.575 -1.518 1.786 0.572 0.381 -1.615 -0.441 0.040
O -1.545 1.904 1.773 -1.545 1.918 1.777 -0.082 0.685 1.059 0.007
N -0.909 2.701 -0.273 -0.924 2.722 -0.273 -2.897 0.473 0.373 0.027
C 0.280 2.813 -0.535 0.316 2.821 -0.518 3.934 -0.402 -0.148 0.068
C 1.469 1.935 -0.045 1.434 1.918 -0.046 -1.381 -0.218 0.601 0.026
N 1.354 1.463 1.225 1.350 1.452 1.215 0.827 -0.361 -0.067 0.001
O 2.361 1.659 -0.813 2.332 1.668 -0.826 0.241 0.198 -0.187 -0.001
C -0.982 -1.352 0.863 -1.006 -1.364 0.842 0.577 0.108 -1.620 0.009
C 0.012 -2.330 0.800 -0.020 -2.336 0.820 -0.940 -0.667 2.229 0.039
H 1.402 -1.597 -2.259 1.357 -1.632 -2.205 -1.231 -0.121 1.880 0.081
H -0.447 0.066 -2.175 -0.422 0.083 -2.168 0.033 0.608 -1.033 0.002
H -3.041 0.287 0.439 -3.040 0.320 0.432 0.477 0.398 -0.326 0.008
H -2.450 0.955 -1.177 -2.490 0.938 -1.145 0.116 -0.437 1.281 0.022
H 0.645 3.546 -1.232 0.646 3.587 -1.212 -0.140 0.421 -0.394 0.005
H 2.099 0.829 1.543 2.072 0.832 1.535 -0.765 0.596 -0.195 0.012
H 0.575 1.692 1.830 0.588 1.699 1.825 0.221 -0.027 -0.191 0.002
H -1.636 -1.302 1.703 -1.656 -1.275 1.701 -0.272 0.117 0.457 0.004
H 0.083 -3.034 1.648 0.098 -3.020 1.648 0.110 0.435 -0.609 0.004

Sum of the work: 0.544 eV. Energy above the relaxed shape: 0.556 eV

# CC(=O)N[C@H](NCCl)C(=O)O

20
positions, relaxed positions, forces, work
C 0.407 -0.599 -3.212 0.386 -0.614 -3.199 -1.154 0.369 0.826 0.015
C -0.214 -0.562 -1.788 -0.234 -0.563 -1.827 -3.384 0.477 1.105 0.012
O -1.501 -0.720 -1.589 -1.425 -0.742 -1.638 5.354 0.398 -0.849 0.220
N 0.640 -0.259 -0.713 0.616 -0.290 -0.805 1.615 -0.901 -6.329 0.286
C 0.211 -0.204 0.557 0.155 -0.203 0.550 -3.849 -1.600 1.418 0.102
N -0.790 0.817 0.653 -0.763 0.929 0.694 4.921 3.459 10.772 0.481
C -1.534 1.034 1.910 -1.501 1.021 1.901 4.106 -1.632 1.468 0.072
Cl -2.408 -0.491 2.305 -2.506 -0.456 2.302 -0.569 -0.326 0.425 0.022
C 1.360 -0.153 1.406 1.393 -0.006 1.413 3.026 4.637 1.284 0.395
O 2.485 0.223 0.967 2.499 0.188 0.980 -2.759 -2.181 1.851 0.031
O 1.032 -0.042 2.756 1.117 -0.087 2.720 0.854 -1.283 -2.667 0.113
H -0.015 0.214 -3.837 0.009 0.225 -3.779 0.004 -0.424 0.587 0.015
H 0.032 -1.540 -3.622 0.062 -1.529 -3.687 0.509 0.121 -0.159 0.013
H 1.487 -0.472 -3.237 1.473 -0.576 -3.176 -0.028 -0.419 0.151 0.027
H 1.651 -0.035 -0.933 1.581 -0.054 -0.970 -1.924 -0.396 0.626 0.060
H -0.404 -1.045 0.878 -0.335 -1.139 0.840 0.493 -1.333 -0.351 0.086
H -1.286 0.867 -0.056 -1.403 0.859 -0.091 -5.784 0.163 -8.255 0.482
H -2.240 1.814 2.001 -2.214 1.832 1.822 -0.556 0.801 -0.931 0.083
H -0.763 1.181 2.856 -0.857 1.151 2.760 -1.975 -0.348 -2.713 0.228
H 1.941 0.038 3.004 1.949 0.054 3.191 1.099 0.420 1.741 0.171

Sum of the work: 2.913 eV. Energy above the relaxed shape: 2.912 eV

# Nc1ccc([C@H](Cl)C[N+](=O)[O-])cc1

22
positions, relaxed positions, forces, work
N -2.649 -2.200 1.442 -2.649 -2.200 1.442 -0.027 -0.008 0.019 0.000
C -1.541 -1.442 1.082 -1.541 -1.442 1.082 0.025 -0.006 -0.003 0.000
C -0.510 -1.999 0.324 -0.510 -1.999 0.324 -0.031 0.016 0.014 0.000
C 0.564 -1.219 -0.080 0.564 -1.219 -0.080 0.038 -0.011 -0.013 0.000
C 0.638 0.128 0.257 0.638 0.128 0.257 -0.089 0.051 0.056 0.000
C 1.777 0.958 -0.248 1.777 0.958 -0.248 -2.586 2.098 1.409 0.000
Cl 2.588 1.871 1.072 2.588 1.871 1.072 0.013 0.019 0.024 0.000
C 1.346 2.002 -1.267 1.346 2.002 -1.267 -0.023 0.045 -0.015 0.000
N 0.736 1.318 -2.450 0.736 1.318 -2.450 -0.020 0.016 0.018 0.000
O 1.397 0.432 -2.972 1.397 0.432 -2.972 0.023 -0.013 0.016 0.000
O -0.366 1.689 -2.815 -0.366 1.689 -2.815 0.005 0.006 -0.002 0.000
C -0.393 0.684 1.015 -0.393 0.684 1.015 0.003 0.005 -0.012 0.000
C -1.467 -0.087 1.423 -1.467 -0.087 1.423 -0.002 0.010 0.001 0.000
H -3.149 -1.867 2.248 -3.149 -1.867 2.248 0.014 -0.001 -0.016 0.000
H -2.492 -3.192 1.480 -2.492 -3.192 1.480 0.005 0.006 -0.004 0.000
H -0.555 -3.044 0.045 -0.555 -3.044 0.045 0.006 -0.006 -0.002 0.000
H 1.352 -1.665 -0.674 1.352 -1.665 -0.674 -0.001 -0.004 -0.007 0.000
H 2.479 0.372 -0.650 2.540 0.321 -0.685 2.676 -2.202 -1.487 0.164
H 2.200 2.558 -1.645 2.200 2.558 -1.645 -0.017 -0.016 0.011 0.000
H 0.591 2.670 -0.869 0.591 2.670 -0.869 -0.012 0.020 -0.003 0.000
H -0.348 1.726 1.305 -0.348 1.726 1.305 0.000 -0.015 -0.004 0.000
H -2.261 0.360 2.009 -2.261 0.360 2.009 0.002 -0.006 0.001 0.000

Sum of the work: 0.164 eV. Energy above the relaxed shape: 0.150 eV

# C#CC[C@H](C=C)C[C@H](C)C=C

27
positions, relaxed positions, forces, work
C -3.972 -0.637 -0.583 -3.972 -0.637 -0.583 -0.014 0.058 -0.001 0.000
C -2.877 -1.049 -0.871 -2.877 -1.049 -0.871 0.847 -1.211 -0.143 0.000
C -1.535 -1.664 -1.197 -1.537 -1.534 -1.207 -0.423 9.338 -1.211 0.613
C -0.428 -0.928 -0.327 -0.428 -0.928 -0.327 -0.178 -1.096 -0.104 0.000
C -0.614 -1.318 1.107 -0.614 -1.318 1.107 0.094 0.044 0.061 0.000
C 0.252 -2.052 1.805 0.252 -2.052 1.805 -0.004 -0.004 0.028 0.000
C -0.380 0.592 -0.491 -0.380 0.592 -0.491 -0.375 -0.195 -0.276 0.000
C 0.825 1.255 0.180 0.825 1.255 0.180 0.053 -0.059 0.024 0.000
C 0.699 2.776 0.091 0.699 2.776 0.091 -0.051 -0.009 -0.019 0.000
C 2.107 0.806 -0.453 2.107 0.806 -0.453 0.023 -0.008 0.005 0.000
C 3.091 0.172 0.182 3.091 0.172 0.182 0.000 -0.002 0.036 0.000
H -4.941 -0.280 -0.340 -4.941 -0.280 -0.340 0.001 0.069 -0.003 0.000
H -1.521 -2.620 -1.113 -1.521 -2.620 -1.113 0.100 -6.058 0.582 0.000
H -1.331 -1.296 -2.253 -1.331 -1.296 -2.253 -0.162 -0.942 0.969 0.000
H 0.519 -1.349 -0.676 0.519 -1.349 -0.676 0.077 0.055 0.080 0.000
H -1.528 -0.971 1.581 -1.528 -0.971 1.581 0.000 0.006 -0.002 0.000
H 1.170 -2.408 1.355 1.170 -2.408 1.355 0.013 0.007 0.002 0.000
H 0.069 -2.312 2.837 0.069 -2.312 2.837 -0.009 -0.017 0.001 0.000
H -1.299 1.022 -0.085 -1.299 1.022 -0.085 -0.002 0.013 -0.004 0.000
H -0.369 0.836 -1.559 -0.369 0.836 -1.559 0.000 0.017 0.009 0.000
H 0.844 0.962 1.232 0.844 0.962 1.232 -0.005 0.000 0.000 0.000
H 1.538 3.267 0.580 1.538 3.267 0.580 0.009 -0.007 0.008 0.000
H -0.224 3.114 0.563 -0.224 3.114 0.563 0.013 -0.002 -0.008 0.000
H 0.681 3.098 -0.952 0.681 3.098 -0.952 0.001 -0.001 0.010 0.000
H 2.219 1.037 -1.509 2.219 1.037 -1.509 -0.003 0.002 -0.011 0.000
H 4.001 -0.114 -0.326 4.001 -0.114 -0.326 -0.009 0.000 -0.001 0.000
H 3.008 -0.072 1.235 3.008 -0.072 1.235 0.004 0.003 -0.029 0.000

Sum of the work: 0.613 eV. Energy above the relaxed shape: 0.558 eV